Bond strengths, computed (isolated molecules, 298.15 K, some bonds left out, machine-learned potential, ±2 kJ/mol)

**C[Si](C)(C)CC(=O)C(O)c1ccc(C#N)cc1**

bond: radicals formed; bond dissociation enthalpy (kJ/mol)
- C-C: C[Si](C)(C)C[C]=O + N#Cc1ccc([CH]O)cc1; 289.7
- C-H: C[Si](C)(C)CC(=O)[C](O)c1ccc(C#N)cc1 + hydrogen atom ([H]); 323.4
- C-O: C[Si](C)(C)CC(=O)[CH]c1ccc(C#N)cc1 + hydroxyl radical ([OH]); 342.8
- C-C: C[Si](C)(C)CC(=O)[CH]O + N#Cc1cc[c]cc1; 361.3
- C-Si: C[Si](C)C + [CH2]C(=O)C(O)c1ccc(C#N)cc1; 376.1
- C-C: [CH2][Si](C)(C)C + N#Cc1ccc(C(O)[C]=O)cc1; 378.6
- C-Si: methyl radical ([CH3]) + C[Si](C)CC(=O)C(O)c1ccc(C#N)cc1; 389.7
- C-H: C[Si](C)(C)[CH]C(=O)C(O)c1ccc(C#N)cc1 + hydrogen atom ([H]); 399.8
- C-H: [CH2][Si](C)(C)CC(=O)C(O)c1ccc(C#N)cc1 + hydrogen atom ([H]); 424.2
- O-H: C[Si](C)(C)CC(=O)C([O])c1ccc(C#N)cc1 + hydrogen atom ([H]); 443.4
- C-H: C[Si](C)(C)CC(=O)C(O)c1[c]cc(C#N)cc1 + hydrogen atom ([H]); 474.2
- C-H: C[Si](C)(C)CC(=O)C(O)c1c[c]c(C#N)cc1 + hydrogen atom ([H]); 478.7
- C-C: C[Si](C)(C)CC(=O)C(O)c1cc[c]cc1 + [C]#N; 560.2

**O=C(O)CCC(O)=Cc1ccccc1**

- C-C: [CH2]C(=O)O + [CH2]C(O)=Cc1ccccc1; 301.4
- O-H: [O]C(=Cc1ccccc1)CCC(=O)O + hydrogen atom ([H]); 322.7
- C-H: O=C(O)C[CH]C(O)=Cc1ccccc1 + hydrogen atom ([H]); 351.0
- C-H: O=C(O)[CH]CC(O)=Cc1ccccc1 + hydrogen atom ([H]); 393.0
- C-C: O=[C]O + [CH2]CC(O)=Cc1ccccc1; 399.5
- C-C: [CH2]CC(=O)O + O[C]=Cc1ccccc1; 437.8
- C-H: O=C(O)CCC(O)=[C]c1ccccc1 + hydrogen atom ([H]); 452.4
- C-O: O=[C]CCC(O)=Cc1ccccc1 + hydroxyl radical ([OH]); 464.9
- O-H: [O]C(=O)CCC(O)=Cc1ccccc1 + hydrogen atom ([H]); 465.2
- C-O: O=C(O)CC[C]=Cc1ccccc1 + hydroxyl radical ([OH]); 465.8
- C-H: O=C(O)CCC(O)=Cc1c[c]ccc1 + hydrogen atom ([H]); 469.2
- C-H: O=C(O)CCC(O)=Cc1[c]cccc1 + hydrogen atom ([H]); 470.4
- C-H: O=C(O)CCC(O)=Cc1cc[c]cc1 + hydrogen atom ([H]); 472.0
- C-C: [CH]=C(O)CCC(=O)O + phenyl radical ([c]1ccccc1); 502.7

**CC(CN)COC(F)(F)F**

- C-C: C[CH]COC(F)(F)F + [CH2]N; 345.4
- C-N: [CH2]C(C)COC(F)(F)F + amino radical ([NH2]); 361.1
- C-C: methyl radical ([CH3]) + NC[CH]COC(F)(F)F; 380.2
- C-C: C[CH]CN + [CH2]OC(F)(F)F; 381.2
- C-H: CC([CH]N)COC(F)(F)F + hydrogen atom ([H]); 385.5
- C-H: C[C](CN)COC(F)(F)F + hydrogen atom ([H]); 410.9
- N-H: CC(C[NH])COC(F)(F)F + hydrogen atom ([H]); 415.5
- C-H: CC([CH]OC(F)(F)F)CN + hydrogen atom ([H]); 415.6
- C-O: [CH2]C(C)CN + [O]C(F)(F)F; 420.0
- C-H: [CH2]C(CN)COC(F)(F)F + hydrogen atom ([H]); 427.7
- C-O: CC(CN)C[O] + F[C](F)F; 439.5
- C-F: CC(CN)CO[C](F)F + fluorine atom ([F]); 537.1

**CSc1cncc(C(N)=O)c1**

- C-S: methyl radical ([CH3]) + NC(=O)c1cncc([S])c1; 289.6
- C-S: C[S] + NC(=O)c1c[c]cnc1; 364.8
- C-H: [CH2]Sc1cncc(C(N)=O)c1 + hydrogen atom ([H]); 396.4
- C-N: CSc1cncc([C]=O)c1 + amino radical ([NH2]); 414.2
- C-C: CSc1c[c]cnc1 + N[C]=O; 422.4
- C-H: CSc1cn[c]c(C(N)=O)c1 + hydrogen atom ([H]); 442.0
- C-H: CSc1[c]ncc(C(N)=O)c1 + hydrogen atom ([H]); 450.0
- N-H: CSc1cncc(C([NH])=O)c1 + hydrogen atom ([H]); 465.3
- C-H: CSc1[c]c(C(N)=O)cnc1 + hydrogen atom ([H]); 468.7

**CS(=O)(=O)c1cnc(B(O)O)s1**

- C-S: methyl radical ([CH3]) + O=[S](=O)c1cnc(B(O)O)s1; 306.0
- C-S: C[S](=O)=O + OB(O)c1nc[c]s1; 355.2
- C-H: [CH2]S(=O)(=O)c1cnc(B(O)O)s1 + hydrogen atom ([H]); 436.0
- C-H: CS(=O)(=O)c1[c]nc(B(O)O)s1 + hydrogen atom ([H]); 485.7
- O-H: CS(=O)(=O)c1cnc(B([O])O)s1 + hydrogen atom ([H]); 498.8
- C-B: CS(=O)(=O)c1cn[c]s1 + O[B]O; 510.1
- B-O: CS(=O)(=O)c1cnc([B]O)s1 + hydroxyl radical ([OH]); 639.0

**C#CC=COCF**

- C-O: C#CC=C[O] + [CH2]F; 270.1
- C-O: [CH]=CC#C + [O]CF; 413.1
- C-H: C#CC=CO[CH]F + hydrogen atom ([H]); 418.8
- C-H: C#C[C]=COCF + hydrogen atom ([H]); 430.4
- C-H: C#CC=[C]OCF + hydrogen atom ([H]); 468.0
- C-F: C#CC=CO[CH2] + fluorine atom ([F]); 481.8
- C-H: [C]#CC=COCF + hydrogen atom ([H]); 534.5
- C-C: [C]#C + [CH]=COCF; 584.2

**NCOCC(=O)O**

- C-O: NC[O] + [CH2]C(=O)O; 331.0
- C-O: [CH2]N + [O]CC(=O)O; 356.6
- C-C: [CH2]OCN + O=[C]O; 363.5
- C-H: NCO[CH]C(=O)O + hydrogen atom ([H]); 365.1
- C-N: amino radical ([NH2]) + [CH2]OCC(=O)O; 374.3
- C-H: N[CH]OCC(=O)O + hydrogen atom ([H]); 401.4
- N-H: [NH]COCC(=O)O + hydrogen atom ([H]); 426.1
- C-O: NCOC[C]=O + hydroxyl radical ([OH]); 453.6